**Electron affinities of radicals (calculated, isolated molecules, 298.15 K, from a machine-learned potential, ±0.02 eV)**

radical: anion | electron affinity (eV)
CCN1CCC([NH])CC1: CCN1CCC([NH-])CC1 | 0.907
O=C(O)[N]c1ncns1: O=C(O)[N-]c1ncns1 | 3.782
[O]C(=O)Nc1ncns1: O=C([O-])Nc1ncns1 | 4.553